# Bond lengths and angles of CS[C@H]1C[C@H](S(C)(=O)=O)CC[C@@H]1/N=N/c1cccnn1, calculated (gas phase, atoms numbered as in the SMILES, hydrogens last)

| bond | length (Å) |
| --- | --- |
| C1-S2 | 1.801 |
| S2-C3 | 1.815 |
| C3-C4 | 1.528 |
| C4-C5 | 1.530 |
| C5-S6 | 1.788 |
| S6-C7 | 1.768 |
| S6=O8 | 1.435 |
| S6=O9 | 1.437 |
| C5-C10 | 1.525 |
| C10-C11 | 1.527 |
| C11-C12 | 1.523 |
| C12-N13 | 1.468 |
| N13=N14 | 1.244 |
| N14-C15 | 1.435 |
| C15:C16 | 1.398 |
| C16:C17 | 1.373 |
| C17:C18 | 1.396 |
| C18:N19 | 1.329 |
| N19:N20 | 1.332 |
| C12-C3 | 1.537 |
| N20:C15 | 1.326 |

| angle | value (degrees) |
| --- | --- |
| C1-S2-C3 | 99.8 |
| S2-C3-C4 | 109.3 |
| S2-C3-C12 | 111.9 |
| C4-C3-C12 | 111.5 |
| C3-C4-C5 | 111.3 |
| C4-C5-S6 | 106.7 |
| C4-C5-C10 | 111.3 |
| S6-C5-C10 | 112.0 |
| C5-S6-C7 | 104.7 |
| C5-S6-O8 | 107.7 |
| C5-S6-O9 | 108.3 |
| C7-S6-O8 | 107.5 |
| C7-S6-O9 | 108.0 |
| O8-S6-O9 | 119.7 |